Computed electron affinities of radicals (gas phase, 298.15 K, machine-learned potential, ±2 kJ/mol):

radical: anion; electron affinity (kJ/mol)
[CH2]S(=O)CC(=O)N(C)C: [CH2-]S(=O)CC(=O)N(C)C; 190.6
CN(C)C(=O)[CH]S(C)=O: CN(C)C(=O)[CH-]S(C)=O; 230.5
[CH2]S(=O)(=O)c1cc(CC)no1: [CH2-]S(=O)(=O)c1cc(CC)no1; 267.8
[NH]C(=O)c1ccc(C(F)(F)F)[nH]1: [NH-]C(=O)c1ccc(C(F)(F)F)[nH]1; 329.0
NC(=O)C1=CC=C(C(F)(F)F)[N]1: NC(=O)c1ccc(C(F)(F)F)[n-]1; 331.4